Bonds broken and formed (computed, gas phase, 298.15 K, bond dissociation enthalpies in kcal/mol, ±0.5 kcal/mol):

C=Cc1nc(C(C)=O)c[nH]1 + OO → C=Cc1nc(O)c[nH]1 + CC(=O)O; broken C-C in C=Cc1nc(C(C)=O)c[nH]1 105.6, O-O in OO 50.1; formed C-O in C=Cc1nc(O)c[nH]1 117.4, C-O in CC(=O)O 109.3; ΔH 155.7 - 226.7 = -71.0 kcal/mol